**Proton affinities of COC(=O)c1cccc(N(C)C)c1 (calculated, gas phase, 298.15 K, ±0.02 eV)**

| ion formed | atom | proton affinity (eV) |
| --- | --- | --- |
| COC(=O)c1cccc([NH+](C)C)c1 | N | 9.712 |
| COC(=[OH+])c1cccc(N(C)C)c1 | O | 9.066 |